## Tautomers, calculated (gas phase, 298.15 K, ±0.4 kcal/mol)

tautomer A,tautomer B,ΔH (A to B) (kcal/mol),ΔG (A to B) (kcal/mol)
CNC(O)=CCC1CC1,CNC(=O)CCC1CC1,-24.6,-25.8
CN=C(O)CCC1CC1,CNC(=O)CCC1CC1,-13.7,-14.2
C#CC(C)=C(O)O,C#CC(C)C(=O)O,-15.3,-15.1
C=C(C)C(C)=C(O)O,C=C(C)C(C)C(=O)O,-21.0,-21.0
CC#CC(CN)=C(O)O,CC#CC(CN)C(=O)O,-12.6,-13.3
C=C(O)C(C)C(=O)O,CC(=O)C(C)C(=O)O,-9.6,-10.1
C=C(O)C(C)=C(O)O,CC(=O)C(C)C(=O)O,-26.9,-27.2
CC(O)=C(C)C(=O)O,CC(=O)C(C)C(=O)O,-2.7,-2.0
CC(=O)C(C)=C(O)O,CC(=O)C(C)C(=O)O,-4.5,-4.8
C=C(O)CC(C)C(=O)O,CC(=O)CC(C)C(=O)O,-11.4,-12.7
C=C(O)CC(C)=C(O)O,CC(=O)CC(C)C(=O)O,-35.1,-35.8
CC(O)=CC(C)=C(O)O,CC(=O)CC(C)C(=O)O,-30.4,-30.6
CC(O)=CC(C)C(=O)O,CC(=O)CC(C)C(=O)O,-9.4,-10.4
C=C(O)NC(C)C(=O)O,CC(=O)NC(C)C(=O)O,-25.4,-25.4
CC(O)=NC(C)=C(O)O,CC(=O)NC(C)C(=O)O,-34.5,-34.2
CC(=O)NC(C)=C(O)O,CC(=O)NC(C)C(=O)O,-19.2,-19.2
C=C(O)NC(C)=C(O)O,CC(=O)NC(C)C(=O)O,-46.2,-45.8
CC(=O)OC(C)=C(O)O,CC(=O)OC(C)C(=O)O,-24.7,-24.7
C=C(O)OC(C)C(=O)O,CC(=O)OC(C)C(=O)O,-27.0,-27.5
C=C(O)OC(C)=C(O)O,CC(=O)OC(C)C(=O)O,-51.3,-51.2
CC(B(O)O)=C(O)O,CC(B(O)O)C(=O)O,-16.2,-15.8
CC(C#N)=C(O)O,CC(C#N)C(=O)O,-14.6,-14.3
CC(C(=O)O)=C(O)O,CC(C(=O)O)C(=O)O,-6.2,-6.5
CC(=C(O)O)C(C)(C)C,CC(C(=O)O)C(C)(C)C,-29.0,-28.6